Calculated proton affinities (isolated molecules, 298.15 K, ±2 kJ/mol):

**CCN1CCC([N+](=O)[O-])C1**

ion formed	atom	proton affinity (kJ/mol)
CC[NH+]1CCC([N+](=O)[O-])C1	N	948

**CN(C)c1cccc(OCC#N)c1**

ion formed	atom	proton affinity (kJ/mol)
C[NH+](C)c1cccc(OCC#N)c1	N	936
CN(C)c1cccc(OCC#[NH+])c1	N	796
CN(C)c1cccc([OH+]CC#N)c1	O	766

**C#CC1CC(F)CCC1=O**

ion formed	atom	proton affinity (kJ/mol)
C#CC1CC(F)CCC1=[OH+]	O	844

**CN(CCN)C(=O)CC=O**

ion formed	atom	proton affinity (kJ/mol)
CN(CC[NH3+])C(=O)CC=O	N	982

**COC(=O)NCSC**

ion formed	atom	proton affinity (kJ/mol)
COC(=[OH+])NCSC	O	881
COC(=O)NC[SH+]C	S	842
C[OH+]C(=O)NCSC	O	793

**CC(=O)OCC(=O)OC(=O)CS(C)=O**

ion formed	atom	proton affinity (kJ/mol)
CC(=O)OCC(=O)OC(=O)CS(C)=[OH+]	O	895
CC(=[OH+])OCC(=O)OC(=O)CS(C)=O	O	891
CC(=O)OCC(=[OH+])OC(=O)CS(C)=O	O	854

**CC(=O)NC=CC1CC1**

ion formed	atom	proton affinity (kJ/mol)
CC(=[OH+])NC=CC1CC1	O	896

**N#CCC=Cc1cccc(-c2ccccc2)c1**

ion formed	atom	proton affinity (kJ/mol)
[NH+]#CCC=Cc1cccc(-c2ccccc2)c1	N	805